Calculated conformers (isolated molecules, atoms numbered as in the SMILES, hydrogens last, ±0.4 kJ/mol):

**BrC1=C[C@@H]1Cc1ccccc1**

conformer	shape	ΔE (kJ/mol)
1	C3-C4-C5-C6 -27°; C4-C5-C6-C7 90°	0.0
2	C3-C4-C5-C6 -152°; C4-C5-C6-C7 82°	1.2
3	C3-C4-C5-C6 -148°; C4-C5-C6-C7 84°	1.3
4	C3-C4-C5-C6 85°; C4-C5-C6-C7 89°	2.0
5	C3-C4-C5-C6 83°; C4-C5-C6-C7 86°	2.1

**Cc1cccc(/C=C/CS)c1**

conformer	shape	ΔE (kJ/mol)
1	C5-C6-C7-C8 -168°; C7-C8-C9-S10 117°; C8-C9-S10-H22 -57°	0.0
2	C5-C6-C7-C8 5°; C7-C8-C9-S10 117°; C8-C9-S10-H22 -58°	0.1
3	C5-C6-C7-C8 9°; C7-C8-C9-S10 117°; C8-C9-S10-H22 -56°	0.1
4	C5-C6-C7-C8 13°; C7-C8-C9-S10 115°; C8-C9-S10-H22 67°	5.0
5	C5-C6-C7-C8 -165°; C7-C8-C9-S10 -112°; C8-C9-S10-H22 -66°	5.4

**Cc1cccc(/C=C\CS)c1**

conformer	shape	ΔE (kJ/mol)
1	C5-C6-C7-C8 143°; C7-C8-C9-S10 110°; C8-C9-S10-H22 -49°	0.0
2	C5-C6-C7-C8 -38°; C7-C8-C9-S10 110°; C8-C9-S10-H22 -51°	0.4
3	C5-C6-C7-C8 139°; C7-C8-C9-S10 103°; C8-C9-S10-H22 55°	1.7
4	C5-C6-C7-C8 138°; C7-C8-C9-S10 -126°; C8-C9-S10-H22 61°	1.8
5	C5-C6-C7-C8 -42°; C7-C8-C9-S10 103°; C8-C9-S10-H22 53°	2.2

**C=C(/C=C/CC#N)c1ccc(OC)cc1**

conformer	shape	ΔE (kJ/mol)
1	C1-C2-C3-C4 -170°; C3-C4-C5-C6 0°; C1-C2-C8-C9 53°; C10-C11-O12-C13 0°	0.0
2	C1-C2-C3-C4 168°; C3-C4-C5-C6 -124°; C1-C2-C8-C9 129°; C10-C11-O12-C13 1°	2.4
3	C1-C2-C3-C4 170°; C3-C4-C5-C6 123°; C1-C2-C8-C9 -53°; C10-C11-O12-C13 0°	3.7
4	C1-C2-C3-C4 42°; C3-C4-C5-C6 -2°; C1-C2-C8-C9 29°; C10-C11-O12-C13 180°	6.0
5	C1-C2-C3-C4 42°; C3-C4-C5-C6 0°; C1-C2-C8-C9 -149°; C10-C11-O12-C13 -179°	6.7

**COCC(=O)OOC**

conformer	shape	ΔE (kJ/mol)
1	C1-O2-C3-C4 -76°; O2-C3-C4-O5 8°; C3-C4-O6-O7 -173°; C4-O6-O7-C8 -90°	0.0
2	C1-O2-C3-C4 74°; O2-C3-C4-O5 6°; C3-C4-O6-O7 -172°; C4-O6-O7-C8 -91°	1.0
3	C1-O2-C3-C4 -73°; O2-C3-C4-O5 164°; C3-C4-O6-O7 176°; C4-O6-O7-C8 90°	2.5
4	C1-O2-C3-C4 -75°; O2-C3-C4-O5 2°; C3-C4-O6-O7 0°; C4-O6-O7-C8 129°	5.8
5	C1-O2-C3-C4 75°; O2-C3-C4-O5 -2°; C3-C4-O6-O7 -2°; C4-O6-O7-C8 134°	6.4

**C=C[C@@H]1[C@@H](OCC)N(CN)[C@@]1(C)C(C)C**

conformer	shape	ΔE (kJ/mol)
1	C1-C2-C3-C4 -131°; C3-C4-O5-C6 49°; C4-O5-C6-C7 -105°; C4-N8-C9-N10 79°; N8-C9-N10-H28 -61°	0.0
2	C1-C2-C3-C4 -17°; C3-C4-O5-C6 48°; C4-O5-C6-C7 163°; C4-N8-C9-N10 168°; N8-C9-N10-H28 -50°	6.1
3	C1-C2-C3-C4 -128°; C3-C4-O5-C6 174°; C4-O5-C6-C7 172°; C4-N8-C9-N10 179°; N8-C9-N10-H28 179°	6.5
4	C1-C2-C3-C4 -130°; C3-C4-O5-C6 -167°; C4-O5-C6-C7 176°; C4-N8-C9-N10 82°; N8-C9-N10-H28 60°	7.8